**Electron affinities of radicals, calculated (isolated molecules, 298.15 K, machine-learned potential, ±2 kJ/mol)**

| radical | anion | electron affinity (kJ/mol) |
| --- | --- | --- |
| CC(=O)NC1CC[C](C#N)CC1 | CC(=O)NC1CC[C-](C#N)CC1 | 148.9 |
| Nc1ccc(C2NC(=O)[C]2C2CC2)cc1 | Nc1ccc(C2NC(=O)[C-]2C2CC2)cc1 | 158.5 |
| [CH2]C(=O)NC1CCC(C#N)CC1 | [CH2-]C(=O)NC1CCC(C#N)CC1 | 174.9 |
| [NH]c1ccc(C2NC(=O)C2C2CC2)cc1 | [NH-]c1ccc(C2NC(=O)C2C2CC2)cc1 | 190.6 |
| [NH]c1cc(S)cc(Cc2ccccc2)n1 | [NH-]c1cc(S)cc(Cc2ccccc2)n1 | 224.1 |
| N#C[C]1CC(C(=O)O)C(=O)O1 | N#C[C-]1CC(C(=O)O)C(=O)O1 | 228.9 |
| Nc1cc([S])cc(Cc2ccccc2)n1 | Nc1cc([S-])cc(Cc2ccccc2)n1 | 269.6 |
| Nc1ccc(C2[N]C(=O)C2C2CC2)cc1 | Nc1ccc(C2[N-]C(=O)C2C2CC2)cc1 | 287.8 |
| CC(=O)[N]C1CCC(C#N)CC1 | CC(=O)[N-]C1CCC(C#N)CC1 | 296.1 |
| N#CC1C[C](C(=O)O)C(=O)O1 | N#CC1C[C-](C(=O)O)C(=O)O1 | 348.9 |
| N#CC1CC(C([O])=O)C(=O)O1 | N#CC1CC(C(=O)[O-])C(=O)O1 | 413.4 |